**Isomers (calculated, isolated molecules, 298.15 K, ±0.3 kcal/mol)**

C12H10BrF3O

isomer,ΔH relative to the lowest isomer listed (kcal/mol)
C=C[C@H](O/C=C/Br)c1ccc(C(F)(F)F)cc1,0.7
C=C[C@H](O/C=C\Br)c1ccc(C(F)(F)F)cc1,0.0

C2H6N2O5S

isomer,ΔH relative to the lowest isomer listed (kcal/mol)
O=[N+]([O-])CS(=O)(=O)NCO,3.3
O=[N+]([O-])CNS(=O)(=O)CO,0.0

C7H9NO5

isomer,ΔH relative to the lowest isomer listed (kcal/mol)
CC(=O)COC(=O)[C@H]1C[C@H]1[N+](=O)[O-],4.1
CC(=O)COC(=O)[C@H]1C[C@@H]1[N+](=O)[O-],0.0